Effects of one substituent, computed (gas phase, 298.15 K, machine-learned potential, ±0.5 kcal/mol)

Bond dissociation enthalpy:

substituent: molecule; product; bond dissociation enthalpy (kcal/mol)
cyclopropyl: N#CCNS(=O)(=O)c1cccc(C2CC2)c1; [CH2]C#N + [NH]S(=O)(=O)c1cccc(C2CC2)c1; 78.5
methoxy: COc1cccc(S(=O)(=O)NCC#N)c1; COc1cccc(S([NH])(=O)=O)c1 + [CH2]C#N; 78.6
dimethylamino: CN(C)c1cccc(S(=O)(=O)NCC#N)c1; CN(C)c1cccc(S([NH])(=O)=O)c1 + [CH2]C#N; 78.6
methoxycarbonyl: COC(=O)c1cccc(S(=O)(=O)NCC#N)c1; COC(=O)c1cccc(S([NH])(=O)=O)c1 + [CH2]C#N; 78.7
cyano: N#CCNS(=O)(=O)c1cccc(C#N)c1; [CH2]C#N + N#Cc1cccc(S([NH])(=O)=O)c1; 78.8
acetamido: CC(=O)Nc1cccc(S(=O)(=O)NCC#N)c1; CC(=O)Nc1cccc(S([NH])(=O)=O)c1 + [CH2]C#N; 78.9
ethyl: CCc1cccc(S(=O)(=O)NCC#N)c1; CCc1cccc(S([NH])(=O)=O)c1 + [CH2]C#N; 79.0
tert-butyl: CC(C)(C)c1cccc(S(=O)(=O)NCC#N)c1; CC(C)(C)c1cccc(S([NH])(=O)=O)c1 + [CH2]C#N; 79.3
carbamoyl: N#CCNS(=O)(=O)c1cccc(C(N)=O)c1; [CH2]C#N + [NH]S(=O)(=O)c1cccc(C(N)=O)c1; 80.2
hydroxymethyl: N#CCNS(=O)(=O)c1cccc(CO)c1; [CH2]C#N + [NH]S(=O)(=O)c1cccc(CO)c1; 80.2
hydroxy: N#CCNS(=O)(=O)c1cccc(O)c1; [CH2]C#N + [NH]S(=O)(=O)c1cccc(O)c1; 80.9
mercapto: N#CCNS(=O)(=O)c1cccc(S)c1; [CH2]C#N + [NH]S(=O)(=O)c1cccc(S)c1; 80.9

phenyl: OCNCc1ccccc1; [NH]CO + [CH2]c1ccccc1; 71.4
ethynyl: C#CCNCO; C#C[CH2] + [NH]CO; 71.8
methylthio: CSCNCO; [CH2]SC + [NH]CO; 77.2
mercapto: OCNCS; [NH]CO + [CH2]S; 78.6
cyclopropyl: OCNCC1CC1; [NH]CO + [CH2]C1CC1; 81.1
carbamoyl: NC(=O)CNCO; [CH2]C(N)=O + [NH]CO; 82.4
tert-butyl: CC(C)(C)CNCO; [CH2]C(C)(C)C + [NH]CO; 84.1
benzyl: OCNCCc1ccccc1; [NH]CO + [CH2]Cc1ccccc1; 84.8
trifluoromethyl: OCNCC(F)(F)F; [NH]CO + [CH2]C(F)(F)F; 85.5
methoxy: COCNCO; [CH2]OC + [NH]CO; 87.2
hydroxy: OCNCO; [CH2]O + [NH]CO; 87.2
acetoxy: CC(=O)OCNCO; [CH2]OC(C)=O + [NH]CO; 88.6

Deprotonation enthalpy:

substituent: molecule; product; deprotonation enthalpy (kcal/mol)
nitro: CS(=O)(=O)CC(=O)C[N+](=O)[O-]; CS(=O)(=O)CC(=O)[CH-][N+](=O)[O-]; 320.5
carboxy: CS(=O)(=O)CC(=O)CC(=O)O; CS(=O)(=O)CC(=O)[CH-]C(=O)O; 327.7
acetamido: CC(=O)NCC(=O)CS(C)(=O)=O; CC(=O)N[CH-]C(=O)CS(C)(=O)=O; 339.1
mercapto: CS(=O)(=O)CC(=O)CS; CS(=O)(=O)CC(=O)[CH-]S; 339.9
bromo: CS(=O)(=O)CC(=O)CBr; CS(=O)(=O)CC(=O)[CH-]Br; 340.3
hydroxymethyl: CS(=O)(=O)CC(=O)CCO; CS(=O)(=O)CC(=O)[CH-]CO; 341.8
hydroxy: CS(=O)(=O)CC(=O)CO; CS(=O)(=O)CC(=O)[CH-]O; 343.8
cyclopropyl: CS(=O)(=O)CC(=O)CC1CC1; CS(=O)(=O)CC(=O)[CH-]C1CC1; 348.1
dimethylamino: CN(C)CC(=O)CS(C)(=O)=O; CN(C)[CH-]C(=O)CS(C)(=O)=O; 348.5
ethyl: CCCC(=O)CS(C)(=O)=O; CC[CH-]C(=O)CS(C)(=O)=O; 349.3
methyl: CCC(=O)CS(C)(=O)=O; C[CH-]C(=O)CS(C)(=O)=O; 350.3
H: CC(=O)CS(C)(=O)=O; [CH2-]C(=O)CS(C)(=O)=O; 351.1